**Geometry, calculated (isolated molecules, Å, at the energy minimum)**

42
C13H19BrN5O3P
C -0.20 1.34 -2.63
C -2.14 -0.73 1.32
N -4.19 -2.47 2.97
N -2.26 -2.06 1.61
H -5.74 -1.61 2.41
C 3.98 1.02 0.63
C -2.98 -2.67 2.65
H -1.20 1.01 -2.92
H -2.57 1.17 1.58
C 2.73 -1.34 -0.16
C -1.35 -2.72 0.77
C -1.16 -4.16 0.73
H 3.32 -1.22 -1.07
Br 2.33 3.38 -3.41
N -0.24 2.79 -2.47
H 0.81 4.40 -1.75
O -4.83 -1.57 2.11
H 4.44 1.04 -0.35
H 0.47 1.12 -3.46
H 2.55 3.06 -0.53
H -0.41 -4.47 -0.01
H 0.42 -0.48 -1.68
P 2.29 0.28 0.58
H 4.59 0.42 1.30
O -1.25 1.67 0.08
C -1.18 -0.64 0.31
N -2.75 0.27 1.99
O -1.75 -4.95 1.45
C -0.75 0.61 -0.30
C 1.65 1.13 -0.95
N -0.72 -1.88 -0.01
H -3.68 0.08 2.34
C 1.57 2.64 -0.75
H 2.36 0.93 -1.76
H 0.91 2.86 0.10
C 0.29 0.56 -1.40
H 3.31 -1.91 0.57
H 3.94 2.03 1.03
H -2.45 -3.41 3.23
H -0.99 3.04 -1.83
C 0.97 3.35 -1.96
H 1.83 -1.90 -0.38

Structure: CP(C)[C@@H]1C[C@@H](Br)NC[C@@H]1C(=O)c1nc(C=O)n(/C=N\O)c1N

42
C13H19BrN5O3P
O -3.98 1.70 -4.85
C -2.39 0.01 -0.71
N -2.93 1.20 -4.09
H 1.17 -3.26 -0.23
O 1.80 -0.58 -2.07
H -3.50 -0.27 1.08
P 2.40 1.39 1.12
N -0.35 0.39 -3.55
H 2.50 1.91 3.51
C -0.91 0.15 -2.37
Br -0.40 -2.04 3.60
H 1.99 -2.74 3.77
H 1.33 -4.03 1.97
C 1.91 2.26 2.66
H -0.90 0.76 -4.30
H 1.53 3.33 0.01
C 1.26 2.27 -0.02
C 2.08 -0.87 2.66
C 1.50 -0.22 1.40
O -4.69 0.49 -0.39
H 0.21 2.17 0.28
H 0.63 0.16 -3.62
C 1.54 -2.26 2.91
H 2.71 -1.36 0.04
H 3.17 -0.98 2.53
C 1.00 -2.55 0.58
C -3.22 0.89 -2.89
N -1.27 -0.43 -0.20
H -4.19 0.99 -2.42
H 0.85 2.14 2.88
C 1.64 -1.20 0.23
H -0.08 -2.42 0.71
H 1.90 -0.26 3.54
H 2.13 3.32 2.53
C 1.08 -0.70 -1.08
C -3.62 0.08 0.04
H -4.77 1.71 -4.29
N -2.22 0.38 -2.06
N 1.62 -3.08 1.78
H 0.43 -0.01 1.57
C -0.33 -0.36 -1.19
H 1.38 1.93 -1.05

Structure: CP(C)[C@@H]1C[C@@H](Br)NC[C@H]1C(=O)c1nc(C=O)n(/C=N/O)c1N

45
C14H21ClN3O5P
O 2.42 3.25 -0.23
H 1.63 -0.39 -0.96
O 3.86 0.11 -0.18
H 1.38 -1.97 0.23
H -3.53 -4.82 0.73
O 0.69 3.19 1.20
H -1.12 3.35 -1.08
H 0.96 -1.15 3.13
H -0.43 1.46 -4.53
H 0.96 1.09 -3.50
C -0.35 0.46 -0.78
O -1.39 -2.83 0.86
H -5.73 -3.54 1.15
C -0.67 -1.59 0.78
C 1.17 0.55 1.88
H 1.53 1.24 -1.52
C 1.56 2.61 0.59
H 0.39 3.11 -1.99
P -1.19 1.22 -2.27
H -1.10 -0.91 1.52
C 1.18 0.57 -0.74
C 1.39 -0.94 2.14
H 2.19 4.19 -0.20
C -0.08 0.85 -3.69
N -4.67 -1.83 1.30
H 0.10 0.78 1.88
C -0.91 -0.96 -0.59
C -2.73 -2.73 0.97
H 4.82 1.20 1.58
N -3.38 -1.57 1.22
H 0.79 -2.91 1.57
H 1.58 1.11 2.71
H -0.80 1.05 0.03
H -0.17 -0.20 -3.97
Cl -0.30 -2.07 -1.87
C -3.63 -3.76 0.90
H -1.98 -0.91 -0.75
C 3.27 0.82 0.60
C 0.78 -1.91 1.13
H 2.46 -1.15 2.23
C -0.70 2.97 -2.01
N -4.81 -3.14 1.12
O 3.88 1.43 1.63
C 1.78 1.11 0.59
H -1.10 3.57 -2.83

Structure: CP(C)[C@@H]1CC(C(=O)O)(C(=O)O)CCC[C@H](Oc2c[nH]nn2)[C@@H]1Cl

45
C14H21ClN3O5P
H -1.61 -3.35 -1.13
H -0.58 1.63 2.79
H 2.70 -2.11 -2.38
C 2.13 -1.54 2.12
C 0.82 -0.77 2.08
C 0.47 -1.19 -0.45
H 1.46 -0.74 -0.42
C -1.18 1.37 0.75
C -1.52 3.09 -1.73
C -0.47 -0.24 -1.20
N -0.88 5.13 -1.41
H -1.47 -0.69 -1.29
H -1.13 -2.61 -2.68
O 0.89 -0.50 4.43
Cl 0.11 -0.05 -2.90
O -1.03 -1.26 3.58
C -0.84 -3.32 -1.90
C 0.10 -0.90 3.42
H 2.85 -3.17 2.67
C -0.65 1.19 -0.67
N -1.78 5.10 -2.38
N -0.71 3.90 -1.00
P 0.78 -2.91 -1.14
H 0.30 1.72 -0.79
O 3.15 -1.18 1.60
H 0.27 2.64 1.65
O 2.00 -2.71 2.76
C -0.04 -1.44 0.99
H 2.20 -3.72 -2.88
C 1.84 -2.73 -2.63
H 1.65 0.78 0.88
H -1.80 2.26 0.72
H 1.81 1.06 2.58
H 0.37 -0.60 5.24
C -0.10 1.63 1.81
H -0.05 -2.51 1.20
C -2.23 3.85 -2.63
C 1.11 0.71 1.82
H -1.84 0.56 1.03
H -2.05 5.96 -2.83
O -1.61 1.77 -1.58
H -1.07 -1.12 1.11
H -0.77 -4.31 -2.34
H -2.96 3.61 -3.39
H 1.33 -2.30 -3.49

Structure: CP(C)[C@@H]1CC(C(=O)O)(C(=O)O)CCC[C@H](Oc2c[nH]nn2)[C@H]1Cl

29
C9H16NO2P
H 4.07 0.00 0.94
H 0.86 2.52 1.43
C 0.16 0.19 -0.86
H 0.09 1.28 -0.85
H -1.96 1.50 2.18
H 1.94 2.23 0.06
H 3.07 0.03 -0.52
H -0.09 -3.31 -2.13
C -2.37 0.18 -0.85
C 3.13 -0.33 0.51
O -0.01 -2.35 -2.18
N -1.53 1.26 1.29
H -3.23 -0.40 -1.17
H 0.44 -1.42 0.53
C -1.11 -0.35 -1.53
C 0.29 -0.33 0.56
C -2.27 0.15 0.66
H 3.13 -1.42 0.50
C -0.98 -0.10 1.35
C -1.10 -1.86 -1.53
H -1.02 -0.60 2.31
P 1.74 0.27 1.55
H -1.11 -0.05 -2.58
H 1.04 -0.09 -1.45
O -1.92 -2.58 -1.03
C 1.79 2.05 1.13
H -2.52 1.21 -1.16
H 2.61 2.52 1.68
H -3.16 -0.20 1.18

Structure: CP(C)[C@@H]1C[C@@H](C(=O)O)C[C@@H]2N[C@@H]21

29
C9H16NO2P
H -1.44 1.41 1.27
C 3.10 0.62 -1.04
C 0.48 -0.30 0.92
H 1.84 1.45 -3.71
H 0.57 0.30 1.83
H 3.86 0.49 -1.82
H -2.94 1.14 -1.23
N -2.19 1.54 -0.67
H 0.15 1.47 -3.23
C -0.54 -2.08 2.36
H -1.32 -0.34 -1.20
H 3.10 1.66 -0.72
C -2.17 -0.62 1.11
O 0.22 -1.85 3.26
H 3.38 -0.01 -0.20
H 1.38 -0.91 0.87
H -2.58 -0.58 2.12
C -0.72 -1.28 1.10
H -0.71 -2.00 0.28
C 1.17 1.52 -2.86
H -2.84 -1.22 0.49
H 0.66 1.68 -0.02
H 1.31 2.48 -2.36
C -1.89 0.75 0.54
P 1.47 0.11 -1.72
C -1.08 0.58 -0.67
O -1.40 -3.13 2.39
H -1.25 -3.57 3.24
C 0.38 0.66 -0.33

Structure: CP(C)[C@@H]1C[C@@H](C(=O)O)C[C@@H]2N[C@H]21